Calculated bond dissociation enthalpy by substituent (gas phase, 298.15 K, ±2 kJ/mol):

substituent,molecule,product,bond dissociation enthalpy (kJ/mol)
carbamoyl,NCc1c[nH]c2cc(C(N)=O)ccc12,NCc1[c][nH]c2cc(C(N)=O)ccc12 + [H],497.5
methoxycarbonyl,COC(=O)c1ccc2c(CN)c[nH]c2c1,COC(=O)c1ccc2c(CN)[c][nH]c2c1 + [H],498.1
hydroxymethyl,NCc1c[nH]c2cc(CO)ccc12,NCc1[c][nH]c2cc(CO)ccc12 + [H],498.2
acetyl,CC(=O)c1ccc2c(CN)c[nH]c2c1,CC(=O)c1ccc2c(CN)[c][nH]c2c1 + [H],498.2
isopropyl,CC(C)c1ccc2c(CN)c[nH]c2c1,CC(C)c1ccc2c(CN)[c][nH]c2c1 + [H],498.2
tert-butyl,CC(C)(C)c1ccc2c(CN)c[nH]c2c1,CC(C)(C)c1ccc2c(CN)[c][nH]c2c1 + [H],498.2
phenyl,NCc1c[nH]c2cc(-c3ccccc3)ccc12,NCc1[c][nH]c2cc(-c3ccccc3)ccc12 + [H],498.2
methyl,Cc1ccc2c(CN)c[nH]c2c1,Cc1ccc2c(CN)[c][nH]c2c1 + [H],498.3
cyclopropyl,NCc1c[nH]c2cc(C3CC3)ccc12,NCc1[c][nH]c2cc(C3CC3)ccc12 + [H],498.4
acetoxy,CC(=O)Oc1ccc2c(CN)c[nH]c2c1,CC(=O)Oc1ccc2c(CN)[c][nH]c2c1 + [H],498.5
carboxy,NCc1c[nH]c2cc(C(=O)O)ccc12,NCc1[c][nH]c2cc(C(=O)O)ccc12 + [H],498.5
vinyl,C=Cc1ccc2c(CN)c[nH]c2c1,C=Cc1ccc2c(CN)[c][nH]c2c1 + [H],498.6
dimethylamino,CN(C)c1ccc2c(CN)c[nH]c2c1,CN(C)c1ccc2c(CN)[c][nH]c2c1 + [H],498.7
mercapto,NCc1c[nH]c2cc(S)ccc12,NCc1[c][nH]c2cc(S)ccc12 + [H],498.9
bromo,NCc1c[nH]c2cc(Br)ccc12,NCc1[c][nH]c2cc(Br)ccc12 + [H],499.0
hydroxy,NCc1c[nH]c2cc(O)ccc12,NCc1[c][nH]c2cc(O)ccc12 + [H],499.1
methylthio,CSc1ccc2c(CN)c[nH]c2c1,CSc1ccc2c(CN)[c][nH]c2c1 + [H],499.1
methylsulfonyl,CS(=O)(=O)c1ccc2c(CN)c[nH]c2c1,CS(=O)(=O)c1ccc2c(CN)[c][nH]c2c1 + [H],499.1
trifluoromethyl,NCc1c[nH]c2cc(C(F)(F)F)ccc12,NCc1[c][nH]c2cc(C(F)(F)F)ccc12 + [H],499.2
nitro,NCc1c[nH]c2cc([N+](=O)[O-])ccc12,NCc1[c][nH]c2cc([N+](=O)[O-])ccc12 + [H],499.5

substituent,molecule,product,bond dissociation enthalpy (kJ/mol)
ethynyl,C#CCC(=O)c1cccc(C2CC2)c1,C#C[CH2] + O=[C]c1cccc(C2CC2)c1,298.6
cyano,N#CCC(=O)c1cccc(C2CC2)c1,[CH2]C#N + O=[C]c1cccc(C2CC2)c1,313.1
methylthio,CSCC(=O)c1cccc(C2CC2)c1,[CH2]SC + O=[C]c1cccc(C2CC2)c1,319.9
mercapto,O=C(CS)c1cccc(C2CC2)c1,O=[C]c1cccc(C2CC2)c1 + [CH2]S,321.3
acetyl,CC(=O)CC(=O)c1cccc(C2CC2)c1,[CH2]C(C)=O + O=[C]c1cccc(C2CC2)c1,323.5
amino,NCC(=O)c1cccc(C2CC2)c1,[CH2]N + O=[C]c1cccc(C2CC2)c1,324.1
methoxy,COCC(=O)c1cccc(C2CC2)c1,[CH2]OC + O=[C]c1cccc(C2CC2)c1,326.5
chloro,O=C(CCl)c1cccc(C2CC2)c1,O=[C]c1cccc(C2CC2)c1 + [CH2]Cl,332.1
bromo,O=C(CBr)c1cccc(C2CC2)c1,O=[C]c1cccc(C2CC2)c1 + [CH2]Br,336.3
acetoxy,CC(=O)OCC(=O)c1cccc(C2CC2)c1,[CH2]OC(C)=O + O=[C]c1cccc(C2CC2)c1,342.0
hydroxy,O=C(CO)c1cccc(C2CC2)c1,O=[C]c1cccc(C2CC2)c1 + [CH2]O,347.4
trifluoromethyl,O=C(CC(F)(F)F)c1cccc(C2CC2)c1,O=[C]c1cccc(C2CC2)c1 + [CH2]C(F)(F)F,348.9
tert-butyl,CC(C)(C)CC(=O)c1cccc(C2CC2)c1,[CH2]C(C)(C)C + O=[C]c1cccc(C2CC2)c1,350.0
methyl,CCC(=O)c1cccc(C2CC2)c1,[CH2]C + O=[C]c1cccc(C2CC2)c1,351.7
ethyl,CCCC(=O)c1cccc(C2CC2)c1,[CH2]CC + O=[C]c1cccc(C2CC2)c1,352.0
isopropyl,CC(C)CC(=O)c1cccc(C2CC2)c1,[CH2]C(C)C + O=[C]c1cccc(C2CC2)c1,352.0
aminomethyl,NCCC(=O)c1cccc(C2CC2)c1,[CH2]CN + O=[C]c1cccc(C2CC2)c1,354.6
H,CC(=O)c1cccc(C2CC2)c1,[CH3] + O=[C]c1cccc(C2CC2)c1,355.2
methylsulfonyl,CS(=O)(=O)CC(=O)c1cccc(C2CC2)c1,[CH2]S(C)(=O)=O + O=[C]c1cccc(C2CC2)c1,357.8
hydroxymethyl,O=C(CCO)c1cccc(C2CC2)c1,O=[C]c1cccc(C2CC2)c1 + [CH2]CO,362.5

substituent,molecule,product,bond dissociation enthalpy (kJ/mol)
4-chlorophenyl,Clc1ccc(Cc2cccc(Cl)c2)cc1,Clc1ccc(Cc2c[c]cc(Cl)c2)cc1 + [H],471.5
H,Cc1cccc(Cl)c1,Cc1c[c]cc(Cl)c1 + [H],471.6
aminomethyl,NCCc1cccc(Cl)c1,NCCc1c[c]cc(Cl)c1 + [H],471.6
isopropenyl,C=C(C)Cc1cccc(Cl)c1,C=C(C)Cc1c[c]cc(Cl)c1 + [H],471.7
2-oxopropyl,CC(=O)CCc1cccc(Cl)c1,CC(=O)CCc1c[c]cc(Cl)c1 + [H],471.7
allyl,C=CCCc1cccc(Cl)c1,C=CCCc1c[c]cc(Cl)c1 + [H],471.7
fluoromethyl,FCCc1cccc(Cl)c1,FCCc1c[c]cc(Cl)c1 + [H],472.5
chloromethyl,ClCCc1cccc(Cl)c1,ClCCc1c[c]cc(Cl)c1 + [H],472.6
cyanomethyl,N#CCCc1cccc(Cl)c1,N#CCCc1c[c]cc(Cl)c1 + [H],473.3